Calculated bond strengths (isolated molecules, 298.15 K, some bonds left out, ±0.02 eV):

**C=C(C)CC(=O)C=CO**

bond,radicals formed,bond dissociation enthalpy (eV)
C-C,C=[C]CC(=O)C=CO + [CH3] (methyl radical),4.351
C-C,C=[C]C + [CH2]C(=O)C=CO,4.010
C-C,[CH2]C(=C)C + O=[C]C=CO,3.253
C-C,C=C(C)C[C]=O + [CH]=CO,4.663
C-O,[CH]=CC(=O)CC(=C)C + [OH] (hydroxyl radical),5.200
C-H,[CH]=C(C)CC(=O)C=CO + [H] (hydrogen atom),4.865
C-H,[CH2]C(=C)CC(=O)C=CO + [H] (hydrogen atom),3.862
C-H,C=C(C)[CH]C(=O)C=CO + [H] (hydrogen atom),3.570
C-H,C=C(C)CC(=O)[C]=CO + [H] (hydrogen atom),5.053
O-H,C=C(C)CC(=O)C=C[O] + [H] (hydrogen atom),4.093

**C=CCC(=O)C=CO**

bond,radicals formed,bond dissociation enthalpy (eV)
C-C,[CH]=C (vinyl radical) + [CH2]C(=O)C=CO,4.067
C-C,[CH2]C=C (allyl radical) + O=[C]C=CO,3.161
C-C,C=CC[C]=O + [CH]=CO,4.651
C-O,[CH]=CC(=O)CC=C + [OH] (hydroxyl radical),5.171
C-H,[CH]=CCC(=O)C=CO + [H] (hydrogen atom),4.850
C-H,C=[C]CC(=O)C=CO + [H] (hydrogen atom),4.692
C-H,C=C[CH]C(=O)C=CO + [H] (hydrogen atom),3.450
C-H,C=CCC(=O)[C]=CO + [H] (hydrogen atom),5.039
O-H,C=CCC(=O)C=C[O] + [H] (hydrogen atom),4.088

**CC#CCC(=O)C=CO**

bond,radicals formed,bond dissociation enthalpy (eV)
C-C,[CH3] (methyl radical) + [C]#CCC(=O)C=CO,5.470
C-C,[C]#CC + [CH2]C(=O)C=CO,5.087
C-C,[CH2]C#CC + O=[C]C=CO,3.286
C-C,CC#CC[C]=O + [CH]=CO,4.703
C-O,[CH]=CC(=O)CC#CC + [OH] (hydroxyl radical),5.206
C-H,[CH2]C#CCC(=O)C=CO + [H] (hydrogen atom),3.953
C-H,CC#C[CH]C(=O)C=CO + [H] (hydrogen atom),3.575
C-H,CC#CCC(=O)[C]=CO + [H] (hydrogen atom),5.063
O-H,CC#CCC(=O)C=C[O] + [H] (hydrogen atom),4.089

**CC(=O)C=C(N)O**

bond,radicals formed,bond dissociation enthalpy (eV)
C-C,[CH3] (methyl radical) + NC(O)=C[C]=O,3.901
C-C,C[C]=O (acetyl radical) + [CH]=C(N)O,5.111
C-O,CC(=O)C=[C]N + [OH] (hydroxyl radical),5.226
C-H,CC(=O)[C]=C(N)O + [H] (hydrogen atom),5.131
N-H,CC(=O)C=C([NH])O + [H] (hydrogen atom),4.126
O-H,CC(=O)C=C(N)[O] + [H] (hydrogen atom),3.793

**CC(=O)C=C(O)B(O)O**

bond,radicals formed,bond dissociation enthalpy (eV)
C-C,[CH3] (methyl radical) + O=[C]C=C(O)B(O)O,3.838
C-C,C[C]=O (acetyl radical) + [CH]=C(O)B(O)O,4.575
C-O,CC(=O)C=[C]B(O)O + [OH] (hydroxyl radical),4.878
B-O,CC(=O)C=C(O)[B]O + [OH] (hydroxyl radical),6.591
C-H,[CH2]C(=O)C=C(O)B(O)O + [H] (hydrogen atom),4.159
C-H,CC(=O)[C]=C(O)B(O)O + [H] (hydrogen atom),4.917
O-H,CC(=O)C=C([O])B(O)O + [H] (hydrogen atom),4.193
O-H,CC(=O)C=C(O)B([O])O + [H] (hydrogen atom),5.113

**CC(=O)C=C(O)C#N**

bond,radicals formed,bond dissociation enthalpy (eV)
C-C,[CH3] (methyl radical) + N#CC(O)=C[C]=O,3.938
C-C,C[C]=O (acetyl radical) + [CH]=C(O)C#N,4.650
C-O,CC(=O)C=[C]C#N + [OH] (hydroxyl radical),4.812
C-H,[CH2]C(=O)C=C(O)C#N + [H] (hydrogen atom),4.162
C-H,CC(=O)[C]=C(O)C#N + [H] (hydrogen atom),5.075
O-H,CC(=O)C=C([O])C#N + [H] (hydrogen atom),4.197

**CC(=O)C=C(O)C(C)=O**

bond,radicals formed,bond dissociation enthalpy (eV)
C-C,[CH3] (methyl radical) + CC(=O)C(O)=C[C]=O,3.901
C-C,C[C]=O (acetyl radical) + [CH]=C(O)C(C)=O,4.490
C-O,CC(=O)[C]=CC(C)=O + [OH] (hydroxyl radical),5.075
C-C,CC(=O)C=C(O)[C]=O + [CH3] (methyl radical),3.860
C-H,[CH2]C(=O)C=C(O)C(C)=O + [H] (hydrogen atom),4.158
C-H,CC(=O)[C]=C(O)C(C)=O + [H] (hydrogen atom),5.102
O-H,CC(=O)C=C([O])C(C)=O + [H] (hydrogen atom),4.164
C-H,[CH2]C(=O)C(O)=CC(C)=O + [H] (hydrogen atom),4.134

**CC(=O)C=C(O)C(F)F**

bond,radicals formed,bond dissociation enthalpy (eV)
C-C,[CH3] (methyl radical) + O=[C]C=C(O)C(F)F,3.906
C-C,C[C]=O (acetyl radical) + [CH]=C(O)C(F)F,4.668
C-O,CC(=O)C=[C]C(F)F + [OH] (hydroxyl radical),5.211
C-F,CC(=O)C=C(O)[CH]F + [F] (fluorine atom),4.589
C-H,[CH2]C(=O)C=C(O)C(F)F + [H] (hydrogen atom),4.166
C-H,CC(=O)[C]=C(O)C(F)F + [H] (hydrogen atom),5.084
O-H,CC(=O)C=C([O])C(F)F + [H] (hydrogen atom),4.149
C-H,CC(=O)C=C(O)[C](F)F + [H] (hydrogen atom),4.039